Conformers, calculated (gas phase, atoms numbered as in the SMILES, hydrogens last, ±0.1 kcal/mol)

O=[N+]([O-])/C=C\[C@H]1C[C@@H]1Oc1ccccc1

conformer	shape	ΔE (kcal/mol)
1	O1-N2-C4-C5 176°; C4-C5-C6-C7 153°; C7-C8-O9-C10 -153°; C8-O9-C10-C11 6°	0.00
2	O1-N2-C4-C5 -179°; C4-C5-C6-C7 153°; C7-C8-O9-C10 -152°; C8-O9-C10-C11 7°	0.00
3	O1-N2-C4-C5 -1°; C4-C5-C6-C7 143°; C7-C8-O9-C10 83°; C8-O9-C10-C11 -2°	0.99

O=[N+]([O-])/C=C\[C@H]1C[C@H]1[N+](=O)[O-]

conformer	shape	ΔE (kcal/mol)
1	O1-N2-C4-C5 -180°; C4-C5-C6-C7 149°; C7-C8-N9-O10 -162°	0.00
2	O1-N2-C4-C5 178°; C4-C5-C6-C7 144°; C7-C8-N9-O10 18°	0.00

O=[N+]([O-])c1ccc([C@H]2C[C@H]2/C=C/CCO)cc1

conformer	shape	ΔE (kcal/mol)
1	O1-N2-C4-C5 178°; C6-C7-C8-C9 -160°; C9-C10-C11-C12 -5°; C11-C12-C13-C14 -101°; C12-C13-C14-O15 65°	0.00
2	O1-N2-C4-C5 -3°; C6-C7-C8-C9 29°; C9-C10-C11-C12 -159°; C11-C12-C13-C14 100°; C12-C13-C14-O15 -64°	0.30
3	O1-N2-C4-C5 -179°; C6-C7-C8-C9 39°; C9-C10-C11-C12 -148°; C11-C12-C13-C14 -106°; C12-C13-C14-O15 63°	0.90
4	O1-N2-C4-C5 -1°; C6-C7-C8-C9 36°; C9-C10-C11-C12 -157°; C11-C12-C13-C14 15°; C12-C13-C14-O15 64°	1.46

O=[N+]([O-])c1ccc([C@H]2C[C@@H]2/C=C/CCO)cc1

conformer	shape	ΔE (kcal/mol)
1	O1-N2-C4-C5 -1°; C6-C7-C8-C9 30°; C9-C10-C11-C12 147°; C11-C12-C13-C14 -106°; C12-C13-C14-O15 63°	0.00
2	O1-N2-C4-C5 -179°; C6-C7-C8-C9 -143°; C9-C10-C11-C12 147°; C11-C12-C13-C14 -105°; C12-C13-C14-O15 63°	0.07
3	O1-N2-C4-C5 1°; C6-C7-C8-C9 63°; C9-C10-C11-C12 146°; C11-C12-C13-C14 -105°; C12-C13-C14-O15 63°	0.28
4	O1-N2-C4-C5 -178°; C6-C7-C8-C9 -120°; C9-C10-C11-C12 23°; C11-C12-C13-C14 106°; C12-C13-C14-O15 -64°	1.46
5	O1-N2-C4-C5 -178°; C6-C7-C8-C9 -134°; C9-C10-C11-C12 -92°; C11-C12-C13-C14 122°; C12-C13-C14-O15 63°	2.22

O=[N+]([O-])c1ccc([C@H]2C[C@@H]2/C=C\CCO)cc1

conformer	shape	ΔE (kcal/mol)
1	O1-N2-C4-C5 -180°; C6-C7-C8-C9 -110°; C9-C10-C11-C12 -126°; C11-C12-C13-C14 -96°; C12-C13-C14-O15 63°	0.00
2	O1-N2-C4-C5 -180°; C6-C7-C8-C9 -27°; C9-C10-C11-C12 -149°; C11-C12-C13-C14 99°; C12-C13-C14-O15 -177°	0.41
3	O1-N2-C4-C5 0°; C6-C7-C8-C9 17°; C9-C10-C11-C12 166°; C11-C12-C13-C14 66°; C12-C13-C14-O15 52°	0.58
4	O1-N2-C4-C5 -177°; C6-C7-C8-C9 -31°; C9-C10-C11-C12 -133°; C11-C12-C13-C14 -87°; C12-C13-C14-O15 68°	0.85
5	O1-N2-C4-C5 -1°; C6-C7-C8-C9 -103°; C9-C10-C11-C12 -135°; C11-C12-C13-C14 -97°; C12-C13-C14-O15 69°	1.12

O=[N+]([O-])c1ccc([C@H]2C[C@@H]2/C=C/CCl)cc1

conformer	shape	ΔE (kcal/mol)
1	O1-N2-C4-C5 -180°; C6-C7-C8-C9 151°; C9-C10-C11-C12 150°; C11-C12-C13-Cl14 -115°	0.00
2	O1-N2-C4-C5 -179°; C6-C7-C8-C9 -31°; C9-C10-C11-C12 19°; C11-C12-C13-Cl14 116°	0.66
3	O1-N2-C4-C5 0°; C6-C7-C8-C9 -33°; C9-C10-C11-C12 -97°; C11-C12-C13-Cl14 -117°	1.17
4	O1-N2-C4-C5 -1°; C6-C7-C8-C9 147°; C9-C10-C11-C12 -90°; C11-C12-C13-Cl14 118°	1.47
5	O1-N2-C4-C5 0°; C6-C7-C8-C9 -125°; C9-C10-C11-C12 -92°; C11-C12-C13-Cl14 -116°	2.19